Conformers, computed (isolated molecules, atoms numbered as in the SMILES, hydrogens last, machine-learned potential, ±0.004 eV)

**CO[C@H]1C[C@H]([N+](=O)[O-])CCC[C@H]1C=O**

conformer: shape | relative energy (eV)
1: C1-O2-C3-C4 84°; C4-C5-N6-O7 -92°; C11-C12-C13-O14 144° | 0.000
2: C1-O2-C3-C4 82°; C4-C5-N6-O7 -32°; C11-C12-C13-O14 -3° | 0.000
3: C1-O2-C3-C4 89°; C4-C5-N6-O7 -71°; C11-C12-C13-O14 137° | 0.018
4: C1-O2-C3-C4 159°; C4-C5-N6-O7 -66°; C11-C12-C13-O14 139° | 0.023
5: C1-O2-C3-C4 154°; C4-C5-N6-O7 -43°; C11-C12-C13-O14 -6° | 0.044

**CO[C@H]1C[C@H]([N+](=O)[O-])CCC[C@@H]1C=O**

1: C1-O2-C3-C4 78°; C4-C5-N6-O7 143°; C11-C12-C13-O14 9° | 0.000
2: C1-O2-C3-C4 65°; C4-C5-N6-O7 -55°; C11-C12-C13-O14 -131° | 0.028
3: C1-O2-C3-C4 83°; C4-C5-N6-O7 155°; C11-C12-C13-O14 -38° | 0.049
4: C1-O2-C3-C4 150°; C4-C5-N6-O7 146°; C11-C12-C13-O14 -132° | 0.063
5: C1-O2-C3-C4 63°; C4-C5-N6-O7 -52°; C11-C12-C13-O14 11° | 0.078